Computed positions (Å) and forces (eV/Å, ±0.009), a distorted molecule. Atoms in the order of the SMILES, hydrogens last

# CC(=O)O[C@](C)(N)O

Energy above the relaxed shape: 3.69 eV

atom x y z Fx Fy Fz
C1 -1.66 2.03 0.65 -1.54 -3.26 -6.68
C2 -1.09 0.59 0.46 2.39 6.74 -3.18
O3 -1.59 -0.29 0.94 -4.06 -7.29 4.14
O4 0.02 0.45 -0.34 -3.43 6.57 0.76
C5 0.65 -0.67 -0.61 -5.56 -6.14 6.96
C6 1.28 -1.10 0.78 -0.02 -4.15 -4.45
N7 1.43 -0.50 -1.59 1.37 -2.48 -8.95
O8 -0.44 -1.73 -0.99 1.93 1.29 -0.12
H9 -1.89 2.52 -0.38 -0.02 -1.13 2.00
H10 -2.32 2.20 1.41 -2.85 -0.73 1.54
H11 -0.95 2.55 0.98 6.44 4.37 2.17
H12 0.52 -1.20 1.52 0.00 0.34 0.64
H13 1.77 -2.11 0.49 -0.88 1.57 1.06
H14 2.04 -0.42 0.77 2.14 2.01 1.55
H15 2.05 0.22 -1.60 2.25 2.48 0.70
H16 0.88 -0.40 -2.52 1.12 -0.47 2.15
H17 -1.10 -1.75 -0.27 0.74 0.29 -0.31